Enthalpies of isomers (computed, gas phase, 298.15 K, from a machine-learned potential, ±0.5 kcal/mol):

C14H16BN3O5:

{"isomer": "CN[C@@H]1CC[C@H]1Oc1ccc2cnc(B(O)O)c([N+](=O)[O-])c2c1", "enthalpy_above_the_lowest_of_these_kcal_per_mol": 0.0}
{"isomer": "CN[C@@H]1CC[C@@H]1Oc1ccc2cnc(B(O)O)c([N+](=O)[O-])c2c1", "enthalpy_above_the_lowest_of_these_kcal_per_mol": 0.7}

C11H12:

{"isomer": "CC=C=Cc1ccc(C)cc1", "enthalpy_above_the_lowest_of_these_kcal_per_mol": 0.0}
{"isomer": "C=C=CCCc1ccccc1", "enthalpy_above_the_lowest_of_these_kcal_per_mol": 6.4}

C8H7NO3:

{"isomer": "NC(=O)c1ccc(C(=O)O)cc1", "enthalpy_above_the_lowest_of_these_kcal_per_mol": 0.0}
{"isomer": "Nc1ccc(C(=O)C(=O)O)cc1", "enthalpy_above_the_lowest_of_these_kcal_per_mol": 16.7}
{"isomer": "CC(=O)Oc1cccc(C=O)n1", "enthalpy_above_the_lowest_of_these_kcal_per_mol": 29.5}
{"isomer": "CC(=O)Oc1ccncc1C=O", "enthalpy_above_the_lowest_of_these_kcal_per_mol": 34.2}
{"isomer": "N#CC[C@@H](C(=O)O)c1ccco1", "enthalpy_above_the_lowest_of_these_kcal_per_mol": 38.3}
{"isomer": "COC(=O)c1cnccc1C=O", "enthalpy_above_the_lowest_of_these_kcal_per_mol": 38.6}
{"isomer": "COC(=O)c1ccc(CC#N)o1", "enthalpy_above_the_lowest_of_these_kcal_per_mol": 47.1}
{"isomer": "O=C(O)[C@@H]1O[C@H]1c1ccncc1", "enthalpy_above_the_lowest_of_these_kcal_per_mol": 49.7}
{"isomer": "O=C[C@@H]1C(=O)N[C@H]1c1ccco1", "enthalpy_above_the_lowest_of_these_kcal_per_mol": 60.3}
{"isomer": "CC#CN(C(=O)O)c1ccco1", "enthalpy_above_the_lowest_of_these_kcal_per_mol": 78.6}
{"isomer": "O=[N+]([O-])/C=C/Oc1ccccc1", "enthalpy_above_the_lowest_of_these_kcal_per_mol": 114.6}
{"isomer": "C=C(/C=C/[N+](=O)[O-])c1ccco1", "enthalpy_above_the_lowest_of_these_kcal_per_mol": 129.8}